Computed bonds broken and formed (gas phase, 298.15 K, bond dissociation enthalpies in kJ/mol, ±2 kJ/mol)

CC(=O)C1CC(S)C(=O)O1 + chloromethane, CCl -> methane, C + CC(=O)C1(Cl)CC(S)C(=O)O1
Broken: H-C in CC(=O)C1CC(S)C(=O)O1 358.5, C-Cl in chloromethane, CCl 349.7
Formed: H-C in methane, C 438.0, C-Cl in CC(=O)C1(Cl)CC(S)C(=O)O1 295.9
ΔH = 708.2 - 733.9 = -25.7 kJ/mol

CC(=O)C1CC([N+](=O)[O-])OC1=O + hydrogen chloride, Cl -> O=C(CCl)C1CC([N+](=O)[O-])OC1=O + hydrogen, [H][H]
Broken: C-H in CC(=O)C1CC([N+](=O)[O-])OC1=O 403.4, Cl-H in hydrogen chloride, Cl 431.1
Formed: C-Cl in O=C(CCl)C1CC([N+](=O)[O-])OC1=O 314.6, H-H in hydrogen, [H][H] 435.4
ΔH = 834.5 - 750.0 = 84.5 kJ/mol

CC(=O)NC1CC(C(=O)O)C(=O)O1 + hydrogen fluoride, F -> CC(=O)NF + O=C(O)C1CCOC1=O
Broken: N-C in CC(=O)NC1CC(C(=O)O)C(=O)O1 414.3, F-H in hydrogen fluoride, F 570.3
Formed: N-F in CC(=O)NF 300.9, C-H in O=C(O)C1CCOC1=O 411.4
ΔH = 984.6 - 712.3 = 272.3 kJ/mol